**Computed bonds broken and formed (isolated molecules, 298.15 K, bond dissociation enthalpies in kJ/mol, ±2 kJ/mol)**

CCc1ccncc1C + F (hydrogen fluoride) -> Cc1cnccc1F + CC (ethane); broken C-C in CCc1ccncc1C 426, F-H in F (hydrogen fluoride) 570; formed C-F in Cc1cnccc1F 529, C-H in CC (ethane) 423; ΔH 996 - 952 = 44 kJ/mol